Calculated geometry and vibrations (gas phase, Å, at the energy minimum)

FC(F)(F)Oc1nncnc1Oc1ccccc1, C10H6F3N3O2:

Harmonic vibrations (cm^-1): 14, 26, 55, 60, 72, 121, 148, 183, 247, 301, 352, 397, 411, 417, 430, 485, 495, 542, 585, 612, 623, 639, 646, 665, 700, 727, 775, 799, 826, 841, 842, 913, 931, 962, 968, 983, 1006, 1021, 1043, 1092, 1094, 1174, 1181, 1209, 1230, 1238, 1266, 1273, 1298, 1321, 1329, 1347, 1426, 1487, 1491, 1528, 1590, 1618, 1647, 1651, 3190, 3198, 3207, 3213, 3218, 3218
Zero-point energy: 99.5 kcal/mol
Entropy at 298.15 K (vibrations below 60 cm^-1 counted as 60): 507.2 J/(mol K)
Rotational constants (GHz): 0.882, 0.224, 0.196

24
C10H6F3N3O2
C 1.8947 1.2526 0.8554
H -0.7574 3.1946 2.8926
C -0.0161 2.6521 2.3240
C -1.0781 -2.5166 0.9011
F -0.5671 -0.8753 -4.8282
C -0.3564 -0.7982 -0.3393
N -1.2957 -2.7355 -1.3520
O -0.5391 -0.9889 -2.6845
F -0.2616 -2.8090 -3.9514
C 0.5495 1.1627 0.5507
C 1.3318 2.7567 2.6537
C -0.7566 -1.5625 -1.4679
H -1.4587 1.7560 0.9896
C 2.2844 2.0603 1.9190
C -0.4178 1.8508 1.2622
O 0.1765 0.4017 -0.5663
F -2.2034 -1.8844 -3.8754
H 1.6379 3.3823 3.4794
N -1.4727 -3.2496 -0.1138
H 3.3317 2.1430 2.1704
H -1.2206 -2.9473 1.8811
C -0.9023 -1.6610 -3.8220
H 2.6149 0.7034 0.2670
N -0.5179 -1.2877 0.8545

C=CC[C@H](C=C)OC/C=C/Cl, C9H13ClO:

Harmonic vibrations (cm^-1): 20, 59, 70, 97, 103, 124, 160, 213, 236, 254, 295, 307, 355, 399, 487, 564, 609, 675, 687, 768, 832, 890, 936, 939, 952, 955, 975, 986, 1019, 1023, 1030, 1046, 1058, 1120, 1175, 1189, 1246, 1264, 1271, 1288, 1311, 1314, 1322, 1367, 1383, 1437, 1446, 1457, 1478, 1514, 1690, 1691, 1693, 2978, 2984, 3017, 3037, 3089, 3141, 3147, 3158, 3169, 3184, 3235, 3242, 3246
Zero-point energy: 125.0 kcal/mol
Entropy at 298.15 K (vibrations below 60 cm^-1 counted as 60): 475.4 J/(mol K)
Rotational constants (GHz): 1.296, 0.420, 0.348

24
C9H13ClO
C 1.6226 1.6239 -1.0156
H -1.0534 -3.4852 -1.1168
C 0.3505 -1.9761 -0.7005
C -2.8104 0.9461 1.2989
H 1.2006 -2.5761 -1.0069
H 0.3038 0.3567 -2.1287
O -0.4508 0.0830 0.2967
C -1.9728 0.3106 2.1086
H 1.4762 -0.6087 0.4882
H 0.1456 0.1512 2.2672
H 3.6098 1.4592 -1.6977
Cl -4.3212 1.5782 1.8494
H 3.1668 3.0520 -0.8732
H -2.6116 1.1162 0.2540
H -2.2233 0.1723 3.1523
C 1.1473 0.2704 -1.4394
C 2.8645 2.0686 -1.2025
H 1.9456 -0.2619 -1.9593
C -0.8798 -2.4795 -0.7639
H -1.7371 -1.8912 -0.4662
H 0.8949 2.2526 -0.5169
C 0.6723 -0.5754 -0.2596
C -0.6680 -0.2493 1.6492
H -0.6721 -1.3373 1.7826

C=CC[C@H](C=C)OC/C=C\Cl, C9H13ClO:

Harmonic vibrations (cm^-1): 12, 33, 64, 66, 79, 109, 139, 163, 243, 284, 328, 361, 386, 426, 472, 537, 616, 636, 705, 736, 776, 850, 939, 941, 945, 952, 960, 1009, 1022, 1023, 1028, 1084, 1090, 1137, 1144, 1195, 1222, 1258, 1270, 1299, 1313, 1327, 1341, 1354, 1367, 1426, 1458, 1467, 1490, 1518, 1688, 1693, 1694, 2973, 2986, 3036, 3063, 3097, 3140, 3141, 3151, 3160, 3181, 3232, 3235, 3236
Zero-point energy: 124.8 kcal/mol
Entropy at 298.15 K (vibrations below 60 cm^-1 counted as 60): 481.9 J/(mol K)
Rotational constants (GHz): 2.199, 0.344, 0.307

24
C9H13ClO
H 0.4587 1.9136 -1.3823
C 0.8925 1.6060 -0.4307
H -0.6158 -2.1160 0.2231
H -0.8541 -4.4573 -2.7103
C 0.9291 2.7614 0.5189
H -0.9446 0.7568 0.3077
C 0.0590 -0.1684 2.5317
H -1.8612 -1.1778 -0.6085
H -0.0379 4.1764 -0.7073
C -0.7754 -2.5114 -1.8716
C 0.0830 0.4288 0.1022
H 0.5321 -0.5797 3.4116
O 0.0704 -0.5368 -0.9419
C 0.4287 3.9656 0.2463
C 0.6771 -0.1454 1.3531
H 1.6774 -0.5535 1.2472
H -0.6073 -2.0541 -2.8382
H 0.4774 4.7702 0.9656
C -0.9056 -3.8327 -1.8336
C -0.8468 -1.5886 -0.7046
H 1.3861 2.5856 1.4860
Cl -1.1879 -4.7214 -0.3776
H 1.9051 1.2464 -0.6313
H -0.9402 0.2324 2.6446

CS(=O)(=O)c1cccc(OCCN)c1, C9H13NO3S:

Harmonic vibrations (cm^-1): 28, 49, 59, 98, 112, 151, 197, 219, 238, 248, 265, 301, 318, 327, 406, 438, 442, 495, 499, 540, 602, 612, 694, 698, 775, 808, 829, 878, 887, 921, 928, 939, 975, 980, 997, 1010, 1037, 1094, 1100, 1127, 1149, 1178, 1188, 1219, 1285, 1289, 1308, 1351, 1354, 1378, 1396, 1398, 1423, 1458, 1462, 1464, 1489, 1509, 1523, 1628, 1646, 1669, 3007, 3051, 3060, 3064, 3105, 3166, 3176, 3194, 3208, 3217, 3229, 3505, 3590
Zero-point energy: 136.7 kcal/mol
Entropy at 298.15 K (vibrations below 60 cm^-1 counted as 60): 497.9 J/(mol K)
Rotational constants (GHz): 1.178, 0.310, 0.265

27
C9H13NO3S
O -4.2456 -0.3445 -0.3972
H 3.9551 -0.0043 -1.7601
H 3.8413 -1.5822 -2.1258
C 2.1921 -1.0129 0.0062
C 0.5922 0.7098 -0.3277
H -0.3099 -1.1618 0.3061
H 1.6621 -1.6677 -0.6920
C -0.4605 -0.1365 0.0063
C 0.3303 2.0249 -0.7239
H -3.6935 0.7553 2.1052
N 4.2275 -0.9297 -1.4562
C 3.6903 -1.1845 -0.1297
H 1.8653 -1.2449 1.0242
O -2.6015 -2.0643 0.3419
S -3.0918 -0.7166 0.3659
H -1.1598 3.5000 -1.1292
H 3.9441 -2.2034 0.1638
H 1.1659 2.6625 -0.9744
C -0.9726 2.4866 -0.8048
C -1.7614 0.3562 -0.0800
O 1.8969 0.3457 -0.2998
C -3.4056 -0.2906 2.0524
C -2.0418 1.6511 -0.4866
H -2.5126 -0.4865 2.6390
H -3.0656 1.9836 -0.5726
H -4.2247 -0.9303 2.3739
H 4.1837 -0.5150 0.5752